Heats of reaction, computed (gas phase, 298.15 K, ±0.03 eV)

reaction: type; heat of reaction (eV); Gibbs energy of reaction (eV)
- CC(=O)N=CN + C (methane) = CC (ethane) + NC=NC=O: exchange of groups with methane; 0.426; 0.412
- OB(O)n1cnnn1 + O[N+](=O)[O-] (nitric acid) = O=[N+]([O-])c1nnnn1B(O)O + O (water): nitration of the aromatic ring with nitric acid; -0.578; -0.534
- OB(O)n1cnnn1 + ClCl (chlorine) = OB(O)n1nnnc1Cl + Cl (hydrogen chloride): chlorination of the aromatic ring; -0.706; -0.689
- CON1CCC(N)C1 + ClCl (chlorine) = NC1CCN(OCCl)C1 + Cl (hydrogen chloride): chlorination of a saturated carbon; -1.390; -1.355
- CON1CCC(N)C1 + ClCl (chlorine) = CON1CCC(N)C1Cl + Cl (hydrogen chloride): chlorination of a saturated carbon; -1.474; -1.435
- CCN(C)C=O + ClCl (chlorine) = CN(C=O)CCCl + Cl (hydrogen chloride): chlorination of a saturated carbon; -1.242; -1.203
- CCN(C)C=O + OO (hydrogen peroxide) = CCN(C)C(=O)O + O (water): oxidation of the C(=O)-H group with hydrogen peroxide; -3.561; -3.513
- OCCc1cc(O)on1 = O=CCc1cc(O)on1 + [H][H] (hydrogen): loss of hydrogen from the alcohol; 0.850; 0.442
- OCCc1cc(O)on1 + C (methane) = CCO (ethanol) + Cc1cc(O)on1: exchange of groups with methane; 0.144; 0.024
- CCCC(O)C[N+](=O)[O-] + ClCl (chlorine) = O=[N+]([O-])CC(O)CCCCl + Cl (hydrogen chloride): chlorination of a saturated carbon; -1.262; -1.230
- CCCC(O)C[N+](=O)[O-] + ClCl (chlorine) = CCC(Cl)C(O)C[N+](=O)[O-] + Cl (hydrogen chloride): chlorination of a saturated carbon; -1.279; -1.234
- COCNS(C)(=O)=O + ClCl (chlorine) = COC(Cl)NS(C)(=O)=O + Cl (hydrogen chloride): chlorination of a saturated carbon; -1.348; -1.316
- COCNS(C)(=O)=O + ClCl (chlorine) = COCNS(=O)(=O)CCl + Cl (hydrogen chloride): chlorination of a saturated carbon; -1.051; -1.008
- CC(=O)CC(O)COO + NO (hydroxylamine) = CC(CC(O)COO)=NO + O (water): oxime formation; -0.395; -0.344
- CC(=O)CC(O)COO = CC(=O)CC=COO + O (water): loss of water; 0.484; -0.018